Computed electron affinities of radicals (gas phase, 298.15 K, ±0.6 kcal/mol)

| radical | anion | electron affinity (kcal/mol) |
| --- | --- | --- |
| [CH2]C(=O)CCC(=O)C(=O)CCCO | [CH2-]C(=O)CCC(=O)C(=O)CCCO | 64.2 |
| CC(=O)[CH]CC(=O)C(=O)CCCO | CC(=O)[CH-]CC(=O)C(=O)CCCO | 60.0 |
| CC(=O)C[CH]C(=O)C(=O)CCCO | CC(=O)C[CH-]C(=O)C(=O)CCCO | 60.6 |
| CC(=O)CCC(=O)C(=O)[CH]CCO | CC(=O)CCC(=O)C(=O)[CH-]CCO | 58.9 |
| [CH2]C(=O)CCC(=O)C(=O)CCF | [CH2-]C(=O)CCC(=O)C(=O)CCF | 64.1 |
| CC(=O)[CH]CC(=O)C(=O)CCF | CC(=O)[CH-]CC(=O)C(=O)CCF | 61.4 |
| CC(=O)C[CH]C(=O)C(=O)CCF | CC(=O)C[CH-]C(=O)C(=O)CCF | 65.7 |
| CC(=O)CCC(=O)C(=O)[CH]CF | CC(=O)CCC(=O)C(=O)[CH-]CF | 62.7 |
| [CH2]C(=O)CCC(=O)C(=O)CCO | [CH2-]C(=O)CCC(=O)C(=O)CCO | 66.9 |
| CC(=O)[CH]CC(=O)C(=O)CCO | CC(=O)[CH-]CC(=O)C(=O)CCO | 62.5 |
| CC(=O)C[CH]C(=O)C(=O)CCO | CC(=O)C[CH-]C(=O)C(=O)CCO | 66.7 |
| CC(=O)CCC(=O)C(=O)[CH]CO | CC(=O)CCC(=O)C(=O)[CH-]CO | 63.2 |
| [CH2]C(=O)CCC(=O)C(=O)C[Si](C)(C)C | [CH2-]C(=O)CCC(=O)C(=O)C[Si](C)(C)C | 61.5 |
| CC(=O)[CH]CC(=O)C(=O)C[Si](C)(C)C | CC(=O)[CH-]CC(=O)C(=O)C[Si](C)(C)C | 58.4 |
| CC(=O)C[CH]C(=O)C(=O)C[Si](C)(C)C | CC(=O)C[CH-]C(=O)C(=O)C[Si](C)(C)C | 55.6 |
| CC(=O)CCC(=O)C(=O)[CH][Si](C)(C)C | CC(=O)CCC(=O)C(=O)[CH-][Si](C)(C)C | 65.0 |
| [CH2]C(=O)NCC(=O)C(=O)CCc1ccccc1 | [CH2-]C(=O)NCC(=O)C(=O)CCc1ccccc1 | 43.4 |
| CC(=O)[N]CC(=O)C(=O)CCc1ccccc1 | CC(=O)[N-]CC(=O)C(=O)CCc1ccccc1 | 79.1 |
| CC(=O)N[CH]C(=O)C(=O)CCc1ccccc1 | CC(=O)N[CH-]C(=O)C(=O)CCc1ccccc1 | 53.8 |
| CC(=O)NCC(=O)C(=O)[CH]Cc1ccccc1 | CC(=O)NCC(=O)C(=O)[CH-]Cc1ccccc1 | 62.6 |
| [CH2]C(=O)NCC(=O)C(=O)CS(C)(=O)=O | [CH2-]C(=O)NCC(=O)C(=O)CS(C)(=O)=O | 64.4 |
| CC(=O)[N]CC(=O)C(=O)CS(C)(=O)=O | CC(=O)[N-]CC(=O)C(=O)CS(C)(=O)=O | 89.6 |
| CC(=O)N[CH]C(=O)C(=O)CS(C)(=O)=O | CC(=O)N[CH-]C(=O)C(=O)CS(C)(=O)=O | 64.9 |
| CC(=O)NCC(=O)C(=O)[CH]S(C)(=O)=O | CC(=O)NCC(=O)C(=O)[CH-]S(C)(=O)=O | 87.0 |
| [CH2]S(=O)(=O)CC(=O)C(=O)CNC(C)=O | [CH2-]S(=O)(=O)CC(=O)C(=O)CNC(C)=O | 68.1 |